## Calculated effects of one substituent (gas phase, 298.15 K, ±2 kJ/mol)

### Bond dissociation enthalpy

| substituent | molecule | product | bond dissociation enthalpy (kJ/mol) |
| --- | --- | --- | --- |
| benzyl | Nc1c[nH]c2cc(Cc3ccccc3)ccc12 | Nc1[c][nH]c2cc(Cc3ccccc3)ccc12 + [H] | 462 |
| methyl | Cc1ccc2c(N)c[nH]c2c1 | Cc1ccc2c(N)[c][nH]c2c1 + [H] | 461 |
| ethynyl | C#Cc1ccc2c(N)c[nH]c2c1 | C#Cc1ccc2c(N)[c][nH]c2c1 + [H] | 463 |
| amino | Nc1ccc2c(N)c[nH]c2c1 | Nc1ccc2c(N)[c][nH]c2c1 + [H] | 457 |
| carbamoyl | NC(=O)c1ccc2c(N)c[nH]c2c1 | NC(=O)c1ccc2c(N)[c][nH]c2c1 + [H] | 465 |
| methylsulfonyl | CS(=O)(=O)c1ccc2c(N)c[nH]c2c1 | CS(=O)(=O)c1ccc2c(N)[c][nH]c2c1 + [H] | 468 |
| methoxy | COc1ccc2c(N)c[nH]c2c1 | COc1ccc2c(N)[c][nH]c2c1 + [H] | 460 |
| methoxycarbonyl | COC(=O)c1ccc2c(N)c[nH]c2c1 | COC(=O)c1ccc2c(N)[c][nH]c2c1 + [H] | 464 |

| substituent | molecule | product | bond dissociation enthalpy (kJ/mol) |
| --- | --- | --- | --- |
| nitro | CC(=O)NCNC(=O)NC[N+](=O)[O-] | CC(=O)NCNC(=O)N[CH][N+](=O)[O-] + [H] | 368 |
| trifluoromethyl | CC(=O)NCNC(=O)NCC(F)(F)F | CC(=O)NCNC(=O)N[CH]C(F)(F)F + [H] | 397 |
| tert-butyl | CC(=O)NCNC(=O)NCC(C)(C)C | CC(=O)NCNC(=O)N[CH]C(C)(C)C + [H] | 398 |
| carbamoyl | CC(=O)NCNC(=O)NCC(N)=O | CC(=O)NCNC(=O)N[CH]C(N)=O + [H] | 354 |
| carboxy | CC(=O)NCNC(=O)NCC(=O)O | CC(=O)NCNC(=O)N[CH]C(=O)O + [H] | 346 |
| methyl | CCNC(=O)NCNC(C)=O | C[CH]NC(=O)NCNC(C)=O + [H] | 391 |
| fluoro | CC(=O)NCNC(=O)NCF | CC(=O)NCNC(=O)N[CH]F + [H] | 417 |
| vinyl | C=CCNC(=O)NCNC(C)=O | C=C[CH]NC(=O)NCNC(C)=O + [H] | 331 |

### Proton affinity

| substituent | molecule | product | proton affinity (kJ/mol) |
| --- | --- | --- | --- |
| dimethylamino | C#Cc1ncccc1N(C)C | C#Cc1[nH+]cccc1N(C)C | 967 |
| carbamoyl | C#Cc1ncccc1C(N)=O | C#Cc1[nH+]cccc1C(N)=O | 916 |
| phenyl | C#Cc1ncccc1-c1ccccc1 | C#Cc1[nH+]cccc1-c1ccccc1 | 950 |
| ethyl | C#Cc1ncccc1CC | C#Cc1[nH+]cccc1CC | 948 |
| methoxycarbonyl | C#Cc1ncccc1C(=O)OC | C#Cc1[nH+]cccc1C(=O)OC | 931 |
| isopropyl | C#Cc1ncccc1C(C)C | C#Cc1[nH+]cccc1C(C)C | 952 |
| tert-butyl | C#Cc1ncccc1C(C)(C)C | C#Cc1[nH+]cccc1C(C)(C)C | 955 |
| hydroxy | C#Cc1ncccc1O | C#Cc1[nH+]cccc1O | 926 |